Calculated proton affinity by substituent (gas phase, 298.15 K, ±1.7 kJ/mol):

substituent,molecule,product,proton affinity (kJ/mol)
H,CSSCBr,CS[SH+]CBr,776
methylthio,CSCSSCBr,CSCS[SH+]CBr,793
acetoxy,CC(=O)OCSSCBr,CC(=O)OCS[SH+]CBr,764
cyanomethyl,N#CCCSSCBr,N#CCCS[SH+]CBr,779
propynyl,CC#CCSSCBr,CC#CCS[SH+]CBr,807
chloromethyl,ClCCSSCBr,ClCCS[SH+]CBr,776